Vibrations of C[S@@](=O)C1=C[C@H](B(O)O)C1, C5H9BO3S, computed (gas phase, harmonic)

Frequencies (harmonic, cm-1): 32, 43, 54, 132, 158, 198, 226, 279, 288, 350, 429, 446, 502, 531, 547, 599, 684, 692, 730, 873, 895, 903, 947, 956, 965, 980, 1034, 1036, 1081, 1108, 1144, 1191, 1199, 1217, 1270, 1328, 1377, 1447, 1452, 1472, 1481, 1617, 3042, 3066, 3087, 3136, 3149, 3156, 3199, 3852, 3858
Zero-point energy: 90.7 kcal/mol
Entropy at 298.15 K (vibrations below 60 cm^-1 counted as 60): 438.9 J/(mol K)
Rotational constants (GHz): 2.815, 0.557, 0.521